# Conformers (calculated, isolated molecules, atoms numbered as in the SMILES, hydrogens last, ±0.4 kJ/mol)

## Cc1ccc(/C=C\c2cccc(O)c2)cc1

conformer: shape | relative energy (kJ/mol)
1: C4-C5-C6-C7 -140°; C6-C7-C8-C9 -144°; C11-C12-O13-H27 178° | 0.00
2: C4-C5-C6-C7 43°; C6-C7-C8-C9 -145°; C11-C12-O13-H27 178° | 0.00
3: C4-C5-C6-C7 40°; C6-C7-C8-C9 -144°; C11-C12-O13-H27 179° | 0.01
4: C4-C5-C6-C7 145°; C6-C7-C8-C9 -42°; C11-C12-O13-H27 -180° | 2.34
5: C4-C5-C6-C7 -144°; C6-C7-C8-C9 45°; C11-C12-O13-H27 0° | 2.43

## COCCN(C)C(=O)C[SiH3]

1: C1-O2-C3-C4 -178°; O2-C3-C4-N5 63°; C3-C4-N5-C6 -88°; C4-N5-C7-O8 4°; N5-C7-C9-Si10 180° | 0.00
2: C1-O2-C3-C4 178°; O2-C3-C4-N5 -63°; C3-C4-N5-C6 86°; C4-N5-C7-O8 -5°; N5-C7-C9-Si10 87° | 0.38
3: C1-O2-C3-C4 -175°; O2-C3-C4-N5 66°; C3-C4-N5-C6 72°; C4-N5-C7-O8 168°; N5-C7-C9-Si10 -178° | 2.10
4: C1-O2-C3-C4 75°; O2-C3-C4-N5 52°; C3-C4-N5-C6 63°; C4-N5-C7-O8 -13°; N5-C7-C9-Si10 -92° | 4.00
5: C1-O2-C3-C4 72°; O2-C3-C4-N5 54°; C3-C4-N5-C6 60°; C4-N5-C7-O8 -10°; N5-C7-C9-Si10 87° | 4.10

## NC[C@@]1(C(N)=O)CCCN1

1: H11-N1-C2-C3 -75°; N1-C2-C3-C4 71°; C2-C3-C4-N5 -138°; C3-C4-N5-H15 11° | 0.00
2: H11-N1-C2-C3 -165°; N1-C2-C3-C4 177°; C2-C3-C4-N5 -104°; C3-C4-N5-H15 -4°; hydrogen bond N10-H···N1 2.28 Å | 2.13
3: H11-N1-C2-C3 54°; N1-C2-C3-C4 58°; C2-C3-C4-N5 2°; C3-C4-N5-H15 -29°; hydrogen bond N5-H···N1 2.04 Å | 4.99
4: H11-N1-C2-C3 61°; N1-C2-C3-C4 70°; C2-C3-C4-N5 -35°; C3-C4-N5-H15 1°; hydrogen bond N5-H···N1 1.98 Å | 6.43
5: H11-N1-C2-C3 163°; N1-C2-C3-C4 -67°; C2-C3-C4-N5 50°; C3-C4-N5-H15 -15°; hydrogen bond N5-H···N1 2.00 Å; hydrogen bond N10-H···O6 2.11 Å | 6.66

## C=CO[C@@H](/C=C/Br)OC(C)=O

1: C1-C2-O3-C4 2°; C2-O3-C4-C5 166°; O3-C4-C5-C6 -136°; O3-C4-O8-C9 145°; C4-O8-C9-C10 -179° | 0.00
2: C1-C2-O3-C4 0°; C2-O3-C4-C5 166°; O3-C4-C5-C6 -5°; O3-C4-O8-C9 132°; C4-O8-C9-C10 -175° | 2.03
3: C1-C2-O3-C4 166°; C2-O3-C4-C5 161°; O3-C4-C5-C6 -8°; O3-C4-O8-C9 98°; C4-O8-C9-C10 -177° | 2.77
4: C1-C2-O3-C4 -2°; C2-O3-C4-C5 163°; O3-C4-C5-C6 124°; O3-C4-O8-C9 128°; C4-O8-C9-C10 -176° | 3.38
5: C1-C2-O3-C4 164°; C2-O3-C4-C5 162°; O3-C4-C5-C6 127°; O3-C4-O8-C9 100°; C4-O8-C9-C10 -178° | 4.60

## CO[C@@]1(OCc2ccccc2)NC[C@@](C(C)=O)([C@@H](N)Cl)CO1

1: C1-O2-C3-O4 57°; O2-C3-O4-C5 66°; C3-O4-C5-C6 96°; O4-C5-C6-C7 33°; C13-C14-C15-C16 -169°; O2 on C3 axial; O4 on C3 equatorial; C15 on C14 axial; C18 on C14 equatorial | 0.00
2: C1-O2-C3-O4 55°; O2-C3-O4-C5 60°; C3-O4-C5-C6 -177°; O4-C5-C6-C7 93°; C13-C14-C15-C16 -33°; hydrogen bond N19-H···O17 2.10 Å | 3.20
3: C1-O2-C3-O4 -67°; O2-C3-O4-C5 -61°; C3-O4-C5-C6 170°; O4-C5-C6-C7 15°; C13-C14-C15-C16 9°; hydrogen bond N19-H···O17 2.16 Å | 6.11
4: C1-O2-C3-O4 -172°; O2-C3-O4-C5 -50°; C3-O4-C5-C6 -159°; O4-C5-C6-C7 180°; C13-C14-C15-C16 175° | 8.31
5: C1-O2-C3-O4 70°; O2-C3-O4-C5 54°; C3-O4-C5-C6 -97°; O4-C5-C6-C7 115°; C13-C14-C15-C16 87° | 9.06

## CO[C@@]1(OCc2ccccc2)NC[C@](C(C)=O)([C@H](N)Cl)CO1

1: C1-O2-C3-O4 -62°; O2-C3-O4-C5 -71°; C3-O4-C5-C6 -92°; O4-C5-C6-C7 139°; C13-C14-C15-C16 118°; O2 on C3 axial; O4 on C3 equatorial; C15 on C14 equatorial; C18 on C14 axial; hydrogen bond N19-H···O22 2.23 Å | 0.00
2: C1-O2-C3-O4 63°; O2-C3-O4-C5 -142°; C3-O4-C5-C6 -66°; O4-C5-C6-C7 129°; C13-C14-C15-C16 -4°; O2 on C3 axial; O4 on C3 equatorial; C15 on C14 equatorial; C18 on C14 axial; hydrogen bond N19-H···O17 2.15 Å | 5.35
3: C1-O2-C3-O4 -58°; O2-C3-O4-C5 -134°; C3-O4-C5-C6 -68°; O4-C5-C6-C7 130°; C13-C14-C15-C16 -3°; O2 on C3 axial; O4 on C3 equatorial; C15 on C14 equatorial; C18 on C14 axial; hydrogen bond N19-H···O17 2.14 Å | 5.79
4: C1-O2-C3-O4 53°; O2-C3-O4-C5 70°; C3-O4-C5-C6 96°; O4-C5-C6-C7 49°; C13-C14-C15-C16 1°; hydrogen bond N19-H···O17 2.12 Å | 13.54
5: C1-O2-C3-O4 50°; O2-C3-O4-C5 75°; C3-O4-C5-C6 93°; O4-C5-C6-C7 41°; C13-C14-C15-C16 -171° | 17.31